## Computed geometry of C/N=C(/Cc1ccc(N)cc1)P(C)C, C11H17N2P (isolated molecules, Å, at the energy minimum)

Rotational constants (GHz): 1.057, 0.360, 0.334

31
C/N=C(/Cc1ccc(N)cc1)P(C)C C11H17N2P
H -2.67 -1.91 -0.99
C 1.24 2.31 0.97
H 1.31 -2.66 2.57
H -0.40 1.15 3.23
H -4.08 0.59 -3.15
C 2.23 -2.15 2.27
H 2.12 2.64 0.42
H 2.43 -1.34 2.98
C -0.67 -1.13 -0.89
H -2.03 1.85 -2.93
H 2.17 -0.92 -1.40
N -3.87 0.03 -2.34
C -0.09 0.39 2.51
C 0.20 -0.09 -1.24
H 0.34 1.79 -2.26
C -0.32 0.97 -1.98
C -1.65 1.01 -2.36
H 3.04 -2.88 2.33
C -2.01 -1.10 -1.27
H -0.79 0.35 1.68
H 0.99 3.10 1.68
H -4.32 -0.87 -2.40
P 1.62 0.80 1.94
H -0.30 -1.97 -0.33
C 1.82 -0.50 0.63
H -0.08 -0.58 3.02
H 2.13 0.81 -1.06
N 2.10 -1.72 0.89
C 1.66 -0.15 -0.83
C -2.52 -0.03 -2.01
H 0.41 2.18 0.28